Computed positions (Å), relaxed molecules. Atoms in no particular order

atom x y z
H1 -1.807 -0.083 -0.216
C2 -0.045 -1.071 0.180
H3 -2.528 -1.954 -0.761
H4 3.498 -1.203 -0.697
H5 -0.325 -3.782 -1.951
C6 -1.828 -2.768 -0.656
H7 0.285 2.984 2.661
C8 0.072 1.947 2.395
H9 2.097 -2.169 -1.245
S10 1.659 -0.933 0.745
C11 -0.449 -2.453 -0.159
H12 -2.680 2.506 0.732
H13 -1.639 3.893 0.416
C14 1.139 2.424 -0.444
H15 -0.778 1.615 2.992
O16 1.965 -2.136 1.556
H17 2.138 -0.396 -1.534
H18 -0.592 -2.014 -2.329
C19 2.422 -1.204 -0.862
H20 -2.055 2.788 -0.894
H21 0.038 -3.205 0.447
H22 0.965 2.272 -1.510
Si23 -0.305 1.812 0.573
H24 -2.262 -3.702 -0.334
C25 -1.809 2.844 0.168
C26 -0.675 -2.818 -1.613
H27 1.283 3.494 -0.281
H28 0.935 1.343 2.671
C29 -0.780 0.049 0.124
H30 2.067 1.920 -0.173

Bonds of each atom but hydrogen, with their lengths:
C2: S10 1.801, C11 1.479, C29 1.341
C6: H3 1.079, C11 1.499, H24 1.079, C26 1.499
C8: H7 1.092, H15 1.090, Si23 1.865, H28 1.089
S10: C2 1.801, O16 1.483, C19 1.799
C11: C2 1.479, C6 1.499, H21 1.082, C26 1.516
C14: H22 1.091, Si23 1.869, H27 1.092, H30 1.090
O16: S10 1.483
C19: H4 1.089, H9 1.088, S10 1.799, H17 1.089
Si23: C8 1.865, C14 1.869, C25 1.868, C29 1.880
C25: H12 1.091, H13 1.091, H20 1.092, Si23 1.868
C26: H5 1.080, C6 1.499, C11 1.516, H18 1.080
C29: H1 1.090, C2 1.341, Si23 1.880

Double bonds: C2=C29, S10=O16

C2=C29 Z: S10 and Si23 on the same side

SMILES: C[S@](=O)/C(=C\[Si](C)(C)C)C1CC1

Atoms in the order of the SMILES: C19, S10, O16, C2, C29, Si23, C25, C14, C8, C11, C26, C6


atom x y z
H1 3.351 1.443 -1.059
C2 -0.813 1.668 -0.507
H3 -1.263 -2.929 3.248
C4 -1.036 3.025 -1.178
C5 0.117 -3.002 1.506
N6 0.454 -0.872 0.356
H7 -1.777 -4.078 1.058
C8 3.205 0.453 -1.490
H9 -2.850 1.066 -0.877
H10 -1.719 0.546 -2.127
H11 1.929 -1.862 1.465
H12 4.167 -0.038 -1.587
C13 -1.299 -3.111 1.026
H14 1.530 -2.629 -0.059
O15 2.437 -0.385 -0.639
H16 1.300 2.028 -0.524
H17 -0.934 2.948 -2.262
H18 -1.749 -0.285 -0.564
C19 -0.992 -2.425 2.332
H20 -2.038 3.396 -0.961
C21 0.618 1.241 -0.863
H22 2.753 0.549 -2.476
C23 -1.844 0.681 -1.050
C24 1.097 -2.102 0.795
H25 -0.260 2.553 1.394
H26 -1.982 2.216 1.220
H27 -1.079 -1.350 2.344
H28 0.562 -3.916 1.879
H29 0.707 1.228 -1.955
H30 -0.317 3.765 -0.822
H31 -0.848 0.890 1.516
H32 -1.583 -2.476 0.200
C33 -0.983 1.836 1.000
C34 1.138 -0.070 -0.340

Bonds of each atom but hydrogen, with their lengths:
C2: C4 1.530, C21 1.535, C23 1.527, C33 1.526
C4: C2 1.530, H17 1.092, H20 1.090, H30 1.091
C5: C13 1.499, C19 1.498, C24 1.509, H28 1.083
N6: C24 1.456, C34 1.263
C8: H1 1.090, H12 1.084, O15 1.420, H22 1.089
C13: C5 1.499, H7 1.079, C19 1.507, H32 1.080
O15: C8 1.420, C34 1.370
C19: H3 1.080, C5 1.498, C13 1.507, H27 1.079
C21: C2 1.535, H16 1.095, H29 1.096, C34 1.504
C23: C2 1.527, H9 1.091, H10 1.093, H18 1.086
C24: C5 1.509, N6 1.456, H11 1.095, H14 1.093
C33: C2 1.526, H25 1.092, H26 1.091, H31 1.086
C34: N6 1.263, O15 1.370, C21 1.504

Double bond: N6=C34

C34=N6 Z: O15 and C24 on the same side

SMILES: CO/C(CC(C)(C)C)=N\CC1CC1

Atoms in the order of the SMILES: C8, O15, C34, C21, C2, C4, C23, C33, N6, C24, C5, C19, C13


atom x y z
C1 1.855 0.240 0.144
H2 -0.963 -0.004 -0.279
C3 -3.007 0.196 1.459
H4 2.829 0.381 0.600
H5 -3.540 1.094 1.770
H6 0.124 -1.099 -1.778
H7 0.973 -0.414 -3.163
H8 -1.228 0.551 2.710
H9 4.040 0.064 -1.278
H10 -3.202 0.040 0.394
H11 0.042 0.632 -2.090
C12 0.801 0.344 0.982
C13 -1.540 0.346 1.691
H14 3.260 -0.279 -2.917
C15 3.142 -0.085 -1.861
O16 -3.564 -0.855 2.241
H17 -3.062 -1.650 2.051
C18 0.695 -0.239 -2.126
H19 1.042 0.558 2.018
C20 1.926 -0.030 -1.291
C21 -0.621 0.210 0.723

Bonds of each atom but hydrogen, with their lengths:
C1: H4 1.085, C12 1.351, C20 1.462
C3: H5 1.090, H10 1.094, C13 1.493, O16 1.424
C12: C1 1.351, H19 1.085, C21 1.452
C13: C3 1.493, H8 1.085, C21 1.342
C15: H9 1.081, H14 1.080, C20 1.344
O16: C3 1.424, H17 0.959
C18: H6 1.089, H7 1.088, H11 1.089, C20 1.502
C20: C1 1.462, C15 1.344, C18 1.502
C21: H2 1.080, C12 1.452, C13 1.342

Double bonds: C1=C12, C13=C21, C15=C20

C1=C12 Z: C20 and C21 on the same side
C21=C13 E: C12 and C3 on opposite sides

SMILES: C=C(C)/C=C\C=C\CO

Atoms in the order of the SMILES: C15, C20, C18, C1, C12, C21, C13, C3, O16


atom x y z
C1 0.480 3.403 -0.732
C2 -1.092 -2.885 -0.400
H3 -0.711 1.760 -1.441
O4 -0.871 -5.165 -0.662
C5 -0.032 -0.354 -0.080
O6 -2.871 -4.333 -0.624
H7 0.219 5.321 -1.579
C8 1.608 1.257 1.045
H9 0.920 -3.607 -0.430
O10 2.526 2.032 0.888
H11 -3.022 -1.971 -0.336
C12 1.540 0.544 2.404
C13 0.285 -2.739 -0.343
N14 -1.654 -4.231 -0.575
C15 0.540 1.006 0.041
H16 1.247 3.721 -0.042
F17 0.263 0.280 2.758
H18 1.881 -1.335 -0.143
H19 -0.828 3.975 -2.291
C20 0.809 -1.465 -0.180
C21 -0.074 4.282 -1.578
F22 2.204 -0.636 2.335
H23 2.007 1.164 3.166
C24 -1.957 -1.808 -0.297
H25 -2.074 0.310 -0.029
C26 0.075 2.013 -0.735
C27 -1.417 -0.541 -0.135

Bonds of each atom but hydrogen, with their lengths:
C1: H16 1.080, C21 1.340, C26 1.448
C2: C13 1.386, N14 1.469, C24 1.385
O4: N14 1.222
C5: C15 1.480, C20 1.397, C27 1.399
O6: N14 1.222
C8: O10 1.212, C12 1.536, C15 1.487
O10: C8 1.212
C12: C8 1.536, F17 1.351, F22 1.356, H23 1.088
C13: C2 1.386, H9 1.079, C20 1.387
N14: C2 1.469, O4 1.222, O6 1.222
C15: C5 1.480, C8 1.487, C26 1.354
F17: C12 1.351
C20: C5 1.397, C13 1.387, H18 1.080
C21: C1 1.340, H7 1.080, H19 1.082
F22: C12 1.356
C24: C2 1.385, H11 1.078, C27 1.387
C26: C1 1.448, H3 1.086, C15 1.354
C27: C5 1.399, C24 1.387, H25 1.080

Double bonds: C1=C21, O4=N14, C8=O10, C15=C26
Aromatic bonds: C2:C13, C2:C24, C5:C20, C5:C27, C13:C20, C24:C27

C26=C15 Z: C1 and C8 on the same side

SMILES: C=C/C=C(\C(=O)C(F)F)c1ccc([N+](=O)[O-])cc1

Atoms in the order of the SMILES: C21, C1, C26, C15, C8, O10, C12, F17, F22, C5, C20, C13, C2, N14, O4, O6, C24, C27


atom x y z
H1 -0.208 -3.178 1.525
H2 -0.819 0.328 -2.590
C3 1.286 0.946 0.945
C4 0.770 -0.183 0.447
C5 0.697 -1.375 1.364
H6 1.619 0.971 1.972
H7 -0.680 -2.284 0.129
C8 -0.553 0.517 -1.557
N9 -0.042 -2.417 0.891
C10 -1.211 1.707 -0.950
H11 -0.777 2.637 -1.320
H12 -1.159 1.695 0.137
H13 0.666 -1.168 -1.498
F14 -2.552 1.709 -1.321
O15 1.266 -1.413 2.437
C16 0.294 -0.316 -0.940
H17 1.404 1.826 0.330

Bonds of each atom but hydrogen, with their lengths:
C3: C4 1.337, H6 1.080, H17 1.080
C4: C3 1.337, C5 1.506, C16 1.472
C5: C4 1.506, N9 1.362, O15 1.215
C8: H2 1.083, C10 1.489, C16 1.339
N9: H1 1.004, C5 1.362, H7 1.003
C10: C8 1.489, H11 1.091, H12 1.088, F14 1.391
F14: C10 1.391
O15: C5 1.215
C16: C4 1.472, C8 1.339, H13 1.084

Double bonds: C3=C4, C5=O15, C8=C16

C16=C8 Z: C4 and C10 on the same side

SMILES: C=C(/C=C\CF)C(N)=O

Atoms in the order of the SMILES: C3, C4, C16, C8, C10, F14, C5, N9, O15


atom x y z
C1 0.958 -2.023 0.632
H2 1.687 0.037 -1.510
C3 0.650 -3.815 -0.953
C4 0.064 -1.251 -0.094
H5 1.780 1.892 -1.499
C6 -1.053 2.480 1.248
C7 0.377 1.074 -0.195
H8 0.394 3.227 -0.080
H9 -0.903 4.614 1.338
C10 1.249 -3.313 0.198
H11 -0.715 -3.417 -2.562
H12 -1.440 3.852 2.849
Cl13 -3.204 4.119 1.341
C14 -0.245 -3.028 -1.669
O15 -0.266 0.008 0.373
C16 -0.093 2.350 0.329
C17 -1.485 3.804 1.764
H18 1.941 -3.923 0.759
C19 1.339 0.982 -1.124
H20 1.410 -1.610 1.522
H21 -1.237 -1.110 -1.783
H22 -1.549 1.604 1.644
C23 -0.544 -1.739 -1.242
H24 0.879 -4.816 -1.287

Bonds of each atom but hydrogen, with their lengths:
C1: C4 1.386, C10 1.392, H20 1.080
C3: C10 1.391, C14 1.390, H24 1.080
C4: C1 1.386, O15 1.383, C23 1.388
C6: C16 1.335, C17 1.485, H22 1.082
C7: O15 1.368, C16 1.457, C19 1.341
C10: C1 1.392, C3 1.391, H18 1.080
Cl13: C17 1.798
C14: C3 1.390, H11 1.082, C23 1.390
O15: C4 1.383, C7 1.368
C16: C6 1.335, C7 1.457, H8 1.083
C17: C6 1.485, H9 1.085, H12 1.087, Cl13 1.798
C19: H2 1.078, H5 1.079, C7 1.341
C23: C4 1.388, C14 1.390, H21 1.081

Double bonds: C6=C16, C7=C19
Aromatic bonds: C1:C4, C1:C10, C3:C10, C3:C14, C4:C23, C14:C23

C16=C6 E: C7 and C17 on opposite sides

SMILES: C=C(/C=C/CCl)Oc1ccccc1

Atoms in the order of the SMILES: C19, C7, C16, C6, C17, Cl13, O15, C4, C23, C14, C3, C10, C1